## Reaction enthalpies from bond strengths (computed, isolated molecules, 298.15 K, bond dissociation enthalpies in kJ/mol, ±1.9 kJ/mol)

CCN(CCO)C(=O)O + [H][H] → C + CN(CCO)C(=O)O
Broken: C-C in CCN(CCO)C(=O)O 350, H-H in [H][H] 435
Formed: C-H in C 438, C-H in CN(CCO)C(=O)O 392
ΔH = 785 - 830 = -45 kJ/mol

CCN(CN)C(=O)O + F → NF + CCN(C)C(=O)O
Broken: N-C in CCN(CN)C(=O)O 347, F-H in F 570
Formed: N-F in NF 292, C-H in CCN(C)C(=O)O 393
ΔH = 917 - 685 = 232 kJ/mol

CCNC(=O)O + Br → O=C(O)NCCBr + [H][H]
Broken: C-H in CCNC(=O)O 428, Br-H in Br 365
Formed: C-Br in O=C(O)NCCBr 303, H-H in [H][H] 435
ΔH = 793 - 738 = 55 kJ/mol

CNC(=O)O + BrBr → O=C(O)NCBr + Br
Broken: C-H in CNC(=O)O 395, Br-Br in BrBr 192
Formed: C-Br in O=C(O)NCBr 272, H-Br in Br 365
ΔH = 587 - 637 = -50 kJ/mol